Cactus cut from diamond, C34H40, heated, 1.5 ps at each temperature, computed

{"temperature (K)": "300", "bonds left from before heating": "100%", "pieces": "1", "outcome": "holds its shape"}
{"temperature (K)": "700", "bonds left from before heating": "100%", "pieces": "1", "outcome": "holds its shape"}
{"temperature (K)": "1100", "bonds left from before heating": "100%", "pieces": "1", "outcome": "holds its shape"}
{"temperature (K)": "1600", "bonds left from before heating": "100%", "pieces": "1", "outcome": "holds its shape"}
{"temperature (K)": "2200", "bonds left from before heating": "100%", "pieces": "1", "outcome": "holds its shape"}

* * *

Chair cut from lithium fluoride, Li21F21

Root-mean-square spreads of the atoms along three axes (Å): as cut 3.1 × 2.7 × 2.4, relaxed 3.6 × 2.9 × 1.5

Energy released: 13.7 eV, ±2%

As cut (Å):
Li -3.89 -1.94 -1.93
F -3.91 -1.97 0.00
Li -3.93 3.91 -3.93
F -3.95 3.93 -2.00
Li -3.90 3.92 -0.03
F -1.98 -1.98 -1.97
Li -1.97 -1.97 0.01
F -1.94 -1.99 1.98
Li -1.93 -1.98 3.91
F -1.98 -1.94 5.88
Li -1.98 0.02 1.94
F -1.96 0.04 3.94
Li -1.97 -0.01 5.89
F -1.95 1.96 1.97
Li -1.98 1.94 3.94
F -1.97 1.95 5.87
F -1.94 3.91 -3.94
Li -2.01 3.89 -1.94
F -1.93 3.90 0.01
Li -1.92 3.93 1.99
F -1.96 3.92 3.94
Li -1.98 3.94 5.88
Li -0.03 -1.94 1.94
F 0.01 0.03 1.97
Li 0.04 1.97 1.97
F 0.03 3.93 1.99
F 1.99 -1.98 1.97
Li 1.97 0.02 1.95
F 1.95 1.96 1.96
Li 1.98 3.94 1.93
F 3.92 -3.92 -1.95
Li 3.93 -3.92 0.03
F 3.98 -1.99 -3.93
Li 3.92 -1.94 -1.94
F 3.92 -1.92 0.00
Li 3.90 -1.95 1.94
F 3.93 0.01 1.99
Li 3.92 1.95 2.00
Li 3.90 3.92 -3.93
F 3.90 3.90 -1.95
Li 3.92 3.92 -0.02
F 3.91 3.90 1.94

Relaxed (Å):
Li -4.28 -2.13 -0.15
F -3.23 -1.18 0.84
Li -2.70 6.70 -1.90
F -4.22 6.69 -1.15
Li -4.16 5.75 0.26
F -3.75 -3.69 0.14
Li -2.60 -2.93 1.22
F -1.20 -2.70 2.30
Li -1.68 -2.03 3.91
F -2.03 -1.96 5.60
Li -2.10 -0.09 1.69
F -2.07 -0.24 3.56
Li -2.40 -0.30 5.42
F -2.08 1.80 1.82
Li -2.27 1.58 3.66
F -2.62 1.47 5.58
F -1.30 5.91 -1.39
Li -1.39 4.95 0.04
F -2.92 4.85 1.01
Li -2.06 3.64 2.08
F -2.15 3.50 3.88
Li -2.47 3.16 5.51
Li 0.15 -1.82 1.56
F -0.33 -0.12 1.01
Li -0.41 1.77 1.08
F -0.41 3.79 1.01
F 1.86 -1.69 1.19
Li 1.53 0.03 0.68
F 1.45 1.87 0.84
Li 1.35 3.67 0.81
F 6.62 -3.87 -1.52
Li 5.72 -4.12 -0.14
F 5.17 -0.87 -2.35
Li 5.69 -2.37 -1.71
F 4.68 -2.76 -0.04
Li 3.40 -1.63 0.29
F 3.17 0.14 -0.28
Li 3.00 1.98 -0.18
Li 4.29 0.44 -1.75
F 4.08 2.24 -1.69
Li 3.86 3.90 -1.43
F 2.85 3.97 -0.05

* * *

Six-legged bug cut from zinc sulfide, Zn10S10

Root-mean-square spreads of the atoms along three axes (Å): as cut 3.1 × 2.5 × 1.2, relaxed 2.8 × 1.6 × 1.4

Energy released: 18.0 eV, ±2%

As cut (Å):
S -4.03 1.35 1.38
Zn -2.70 0.01 2.70
Zn -2.67 2.68 -0.04
S -1.35 -1.37 1.32
S -1.30 1.36 -1.35
S -1.35 4.05 1.33
Zn -0.01 -0.02 0.02
Zn 0.00 2.73 2.68
Zn 0.03 5.40 -0.00
S 1.32 -1.35 -1.38
S 1.32 1.32 1.35
Zn 2.69 -2.67 0.02
Zn 2.68 2.68 0.01
S 4.03 -1.35 1.35
S 4.01 1.32 -1.34
S 4.04 4.01 1.39
Zn 5.39 -2.71 2.68
Zn 5.38 0.02 0.00
Zn 5.37 5.37 -0.02
S 6.71 4.00 -1.32

Relaxed (Å):
S -4.25 1.35 0.35
Zn -2.90 0.07 1.36
Zn -2.27 2.35 0.04
S -0.89 -0.57 1.92
S -0.54 1.72 -1.43
S -1.00 3.49 1.65
Zn 0.09 -0.07 -0.20
Zn -0.06 1.55 2.33
Zn 0.49 3.25 -0.07
S 1.89 -1.40 -0.24
S 2.18 1.40 2.77
Zn 2.85 -0.40 1.58
Zn 3.42 3.02 1.69
S 5.04 -0.89 0.97
S 5.64 3.21 1.79
S 2.53 4.18 -0.14
Zn 3.80 -0.37 -1.02
Zn 5.66 1.14 1.39
Zn 3.49 2.70 -1.43
S 4.38 1.12 -2.53

* * *

Skateboard cut from zinc oxide, Zn18O18, heated, 1.5 ps at each temperature

temperature (K),bonds left from before heating,pieces,outcome
300,90%,1,bends but holds
700,88%,1,bends but holds
1100,80%,1,rearranges
1600,72%,1,rearranges
2200,58%,1,loses its order